Conformers (calculated, isolated molecules, atoms numbered as in the SMILES, hydrogens last, from a machine-learned potential, ±0.4 kJ/mol):

O=C(O)C[C@]1(O)C[C@H]1COc1ncsc1C#CCl

{"conformer": "1", "shape": "O1-C2-O3-H19 1°; O1-C2-C4-C5 8°; C2-C4-C5-O6 -63°; C4-C5-O6-H22 71°; C7-C8-C9-O10 135°; hydrogen bond O6-H···O1 2.23 Å", "energy_above_the_lowest_kj_per_mol": 0.00}
{"conformer": "2", "shape": "O1-C2-O3-H19 1°; O1-C2-C4-C5 14°; C2-C4-C5-O6 -62°; C4-C5-O6-H22 61°; C7-C8-C9-O10 -80°; hydrogen bond O6-H···O1 2.11 Å", "energy_above_the_lowest_kj_per_mol": 6.56}
{"conformer": "3", "shape": "O1-C2-O3-H19 -1°; O1-C2-C4-C5 -14°; C2-C4-C5-O6 62°; C4-C5-O6-H22 -64°; C7-C8-C9-O10 -79°; hydrogen bond O6-H···O1 2.11 Å", "energy_above_the_lowest_kj_per_mol": 7.86}
{"conformer": "4", "shape": "O1-C2-O3-H19 178°; O1-C2-C4-C5 -24°; C2-C4-C5-O6 -67°; C4-C5-O6-H22 99°; C7-C8-C9-O10 173°; hydrogen bond O6-H···N12 1.86 Å", "energy_above_the_lowest_kj_per_mol": 12.84}
{"conformer": "5", "shape": "O1-C2-O3-H19 2°; O1-C2-C4-C5 -122°; C2-C4-C5-O6 56°; C4-C5-O6-H22 76°; C7-C8-C9-O10 138°", "energy_above_the_lowest_kj_per_mol": 13.83}

O=C(O)C[C@]1(O)C[C@@H]1COc1ncsc1C#CCl

{"conformer": "1", "shape": "O1-C2-O3-H19 -6°; O1-C2-C4-C5 33°; C2-C4-C5-O6 -65°; C4-C5-O6-H22 56°; C7-C8-C9-O10 -138°; hydrogen bond O6-H···O1 2.04 Å", "energy_above_the_lowest_kj_per_mol": 0.00}
{"conformer": "2", "shape": "O1-C2-O3-H19 -1°; O1-C2-C4-C5 -13°; C2-C4-C5-O6 62°; C4-C5-O6-H22 -64°; C7-C8-C9-O10 -128°; hydrogen bond O6-H···O1 2.11 Å", "energy_above_the_lowest_kj_per_mol": 10.11}
{"conformer": "3", "shape": "O1-C2-O3-H19 1°; O1-C2-C4-C5 11°; C2-C4-C5-O6 -67°; C4-C5-O6-H22 66°; C7-C8-C9-O10 -27°; hydrogen bond O6-H···O1 2.21 Å", "energy_above_the_lowest_kj_per_mol": 12.18}
{"conformer": "4", "shape": "O1-C2-O3-H19 -1°; O1-C2-C4-C5 -11°; C2-C4-C5-O6 62°; C4-C5-O6-H22 -64°; C7-C8-C9-O10 -23°; hydrogen bond O6-H···O1 2.12 Å", "energy_above_the_lowest_kj_per_mol": 12.52}
{"conformer": "5", "shape": "O1-C2-O3-H19 -1°; O1-C2-C4-C5 -11°; C2-C4-C5-O6 61°; C4-C5-O6-H22 -64°; C7-C8-C9-O10 83°; hydrogen bond O6-H···O1 2.10 Å", "energy_above_the_lowest_kj_per_mol": 15.73}

O=C(O)C[C@H]1CCC[C@@H]1NC(=O)c1ccccc1

{"conformer": "1", "shape": "O1-C2-O3-H19 0°; O1-C2-C4-C5 -9°; C2-C4-C5-C6 164°; C8-C9-N10-C11 78°; C9-N10-C11-O12 -3°; hydrogen bond N10-H···O1 2.14 Å", "energy_above_the_lowest_kj_per_mol": 0.00}
{"conformer": "2", "shape": "O1-C2-O3-H19 -1°; O1-C2-C4-C5 -11°; C2-C4-C5-C6 -62°; C8-C9-N10-C11 175°; C9-N10-C11-O12 5°", "energy_above_the_lowest_kj_per_mol": 5.91}
{"conformer": "3", "shape": "O1-C2-O3-H19 -1°; O1-C2-C4-C5 -8°; C2-C4-C5-C6 -63°; C8-C9-N10-C11 176°; C9-N10-C11-O12 0°", "energy_above_the_lowest_kj_per_mol": 6.85}
{"conformer": "4", "shape": "O1-C2-O3-H19 1°; O1-C2-C4-C5 11°; C2-C4-C5-C6 69°; C8-C9-N10-C11 142°; C9-N10-C11-O12 2°", "energy_above_the_lowest_kj_per_mol": 7.50}

O=C(O)C[C@H]1CCc2ccccc21

{"conformer": "1", "shape": "O1-C2-O3-H14 0°; O1-C2-C4-C5 11°; C2-C4-C5-C6 67°", "energy_above_the_lowest_kj_per_mol": 0.00}
{"conformer": "2", "shape": "O1-C2-O3-H14 1°; O1-C2-C4-C5 8°; C2-C4-C5-C6 72°", "energy_above_the_lowest_kj_per_mol": 1.10}
{"conformer": "3", "shape": "O1-C2-O3-H14 -1°; O1-C2-C4-C5 -13°; C2-C4-C5-C6 166°", "energy_above_the_lowest_kj_per_mol": 1.79}
{"conformer": "4", "shape": "O1-C2-O3-H14 0°; O1-C2-C4-C5 123°; C2-C4-C5-C6 170°", "energy_above_the_lowest_kj_per_mol": 4.39}
{"conformer": "5", "shape": "O1-C2-O3-H14 -2°; O1-C2-C4-C5 72°; C2-C4-C5-C6 -60°", "energy_above_the_lowest_kj_per_mol": 6.26}

O=C(O)C[C@H]1CSC[C@](NC(=O)c2ccccc2)(C(F)F)[C@H](Cl)C1

{"conformer": "1", "shape": "O1-C2-O3-H25 1°; O1-C2-C4-C5 5°; C2-C4-C5-C6 69°; C8-C9-N10-C11 -173°; C9-N10-C11-O12 8°", "energy_above_the_lowest_kj_per_mol": 0.00}
{"conformer": "2", "shape": "O1-C2-O3-H25 -1°; O1-C2-C4-C5 118°; C2-C4-C5-C6 176°; C8-C9-N10-C11 162°; C9-N10-C11-O12 0°", "energy_above_the_lowest_kj_per_mol": 13.95}
{"conformer": "3", "shape": "O1-C2-O3-H25 -1°; O1-C2-C4-C5 -14°; C2-C4-C5-C6 170°; C8-C9-N10-C11 -27°; C9-N10-C11-O12 3°", "energy_above_the_lowest_kj_per_mol": 14.32}
{"conformer": "4", "shape": "O1-C2-O3-H25 0°; O1-C2-C4-C5 -123°; C2-C4-C5-C6 56°; C8-C9-N10-C11 64°; C9-N10-C11-O12 1°", "energy_above_the_lowest_kj_per_mol": 18.66}
{"conformer": "5", "shape": "O1-C2-O3-H25 1°; O1-C2-C4-C5 11°; C2-C4-C5-C6 -67°; C8-C9-N10-C11 66°; C9-N10-C11-O12 2°", "energy_above_the_lowest_kj_per_mol": 18.91}

O=C(O)C[C@H]1CSC[C@@](NC(=O)c2ccccc2)(C(F)F)[C@@H](Cl)C1

{"conformer": "1", "shape": "O1-C2-O3-H25 1°; O1-C2-C4-C5 10°; C2-C4-C5-C6 68°; C8-C9-N10-C11 36°; C9-N10-C11-O12 1°", "energy_above_the_lowest_kj_per_mol": 0.00}
{"conformer": "2", "shape": "O1-C2-O3-H25 -1°; O1-C2-C4-C5 -15°; C2-C4-C5-C6 162°; C8-C9-N10-C11 -166°; C9-N10-C11-O12 9°", "energy_above_the_lowest_kj_per_mol": 3.57}
{"conformer": "3", "shape": "O1-C2-O3-H25 1°; O1-C2-C4-C5 15°; C2-C4-C5-C6 67°; C8-C9-N10-C11 61°; C9-N10-C11-O12 -15°", "energy_above_the_lowest_kj_per_mol": 11.10}
{"conformer": "4", "shape": "O1-C2-O3-H25 0°; O1-C2-C4-C5 2°; C2-C4-C5-C6 -64°; C8-C9-N10-C11 -162°; C9-N10-C11-O12 -3°", "energy_above_the_lowest_kj_per_mol": 14.44}
{"conformer": "5", "shape": "O1-C2-O3-H25 0°; O1-C2-C4-C5 -119°; C2-C4-C5-C6 54°; C8-C9-N10-C11 -62°; C9-N10-C11-O12 -2°", "energy_above_the_lowest_kj_per_mol": 15.45}